## Effects of one substituent, calculated (isolated molecules, 298.15 K, machine-learned potential, ±0.5 kcal/mol)

### Bond dissociation enthalpy

substituent: molecule | product | bond dissociation enthalpy (kcal/mol)
H: CC(=O)CCC=O | CC(=O)C[CH]C=O + [H] | 92.3
4-cyanophenyl: CC(=O)CCC(=O)c1ccc(C#N)cc1 | CC(=O)C[CH]C(=O)c1ccc(C#N)cc1 + [H] | 93.2
phenyl: CC(=O)CCC(=O)c1ccccc1 | CC(=O)C[CH]C(=O)c1ccccc1 + [H] | 93.5
4-chlorophenyl: CC(=O)CCC(=O)c1ccc(Cl)cc1 | CC(=O)C[CH]C(=O)c1ccc(Cl)cc1 + [H] | 93.7
methoxy: COC(=O)CCC(C)=O | COC(=O)[CH]CC(C)=O + [H] | 95.8
formyl: CC(=O)CCC(=O)C=O | CC(=O)C[CH]C(=O)C=O + [H] | 92.2
methylthio: CSC(=O)CCC(C)=O | CSC(=O)[CH]CC(C)=O + [H] | 93.8
2-hydroxyethyl: CC(=O)CCC(=O)CCO | CC(=O)C[CH]C(=O)CCO + [H] | 94.4

formyl: CCCS(=O)(=O)NCC=O | CC[CH]S(=O)(=O)NCC=O + [H] | 99.5
trifluoromethyl: CCCS(=O)(=O)NCC(F)(F)F | CC[CH]S(=O)(=O)NCC(F)(F)F + [H] | 100.1
cyano: CCCS(=O)(=O)NCC#N | CC[CH]S(=O)(=O)NCC#N + [H] | 99.8
methylsulfonyl: CCCS(=O)(=O)NCS(C)(=O)=O | CC[CH]S(=O)(=O)NCS(C)(=O)=O + [H] | 100.5
acetamido: CCCS(=O)(=O)NCNC(C)=O | CC[CH]S(=O)(=O)NCNC(C)=O + [H] | 100.5
hydroxy: CCCS(=O)(=O)NCO | CC[CH]S(=O)(=O)NCO + [H] | 100.4
acetyl: CCCS(=O)(=O)NCC(C)=O | CC[CH]S(=O)(=O)NCC(C)=O + [H] | 99.3
ethynyl: C#CCNS(=O)(=O)CCC | C#CCNS(=O)(=O)[CH]CC + [H] | 100.1
benzyl: CCCS(=O)(=O)NCCc1ccccc1 | CC[CH]S(=O)(=O)NCCc1ccccc1 + [H] | 100.1
chloro: CCCS(=O)(=O)NCCl | CC[CH]S(=O)(=O)NCCl + [H] | 100.1
cyclopropyl: CCCS(=O)(=O)NCC1CC1 | CC[CH]S(=O)(=O)NCC1CC1 + [H] | 100.5
methoxycarbonyl: CCCS(=O)(=O)NCC(=O)OC | CC[CH]S(=O)(=O)NCC(=O)OC + [H] | 99.4
carbamoyl: CCCS(=O)(=O)NCC(N)=O | CC[CH]S(=O)(=O)NCC(N)=O + [H] | 100.0
amino: CCCS(=O)(=O)NCN | CC[CH]S(=O)(=O)NCN + [H] | 100.2
methylthio: CCCS(=O)(=O)NCSC | CC[CH]S(=O)(=O)NCSC + [H] | 99.2
isopropyl: CCCS(=O)(=O)NCC(C)C | CC[CH]S(=O)(=O)NCC(C)C + [H] | 100.3
H: CCCS(=O)(=O)NC | CC[CH]S(=O)(=O)NC + [H] | 100.3
phenyl: CCCS(=O)(=O)NCc1ccccc1 | CC[CH]S(=O)(=O)NCc1ccccc1 + [H] | 100.4
mercapto: CCCS(=O)(=O)NCS | CC[CH]S(=O)(=O)NCS + [H] | 99.8
hydroxymethyl: CCCS(=O)(=O)NCCO | CC[CH]S(=O)(=O)NCCO + [H] | 100.6

### Deprotonation enthalpy

substituent: molecule | product | deprotonation enthalpy (kcal/mol)
4-fluorophenyl: CC(C)CC(CC=O)c1ccc(F)cc1 | CC(C)CC([CH-]C=O)c1ccc(F)cc1 | 353.6
H: CC(C)CCCC=O | CC(C)CC[CH-]C=O | 363.1
benzyl: CC(C)CC(CC=O)Cc1ccccc1 | CC(C)CC([CH-]C=O)Cc1ccccc1 | 356.3
nitro: CC(C)CC(CC=O)[N+](=O)[O-] | CC(C)CC([CH-]C=O)[N+](=O)[O-] | 344.4
amino: CC(C)CC(N)CC=O | CC(C)CC(N)[CH-]C=O | 358.1
methyl: CC(C)CC(C)CC=O | CC(C)CC(C)[CH-]C=O | 362.7